## Isomers (computed, isolated molecules, 298.15 K)

### C11H12O3 (±0.2 kcal/mol)

| isomer | enthalpy above the lowest of these (kcal/mol) |
| --- | --- |
| COc1ccc(CO/C=C/C=O)cc1 | 0.0 |
| COc1ccc(CO/C=C\C=O)cc1 | 3.0 |

### C9H15NO3 (±0.2 kcal/mol)

| isomer | enthalpy above the lowest of these (kcal/mol) |
| --- | --- |
| CC(=O)CCN(C)/C=C/CC(=O)O | 0.0 |
| CC(=O)CCN(C)/C=C\CC(=O)O | 1.5 |

### C17H22O2S (±0.9 kcal/mol)

| isomer | enthalpy above the lowest of these (kcal/mol) |
| --- | --- |
| CS[C@H]1CCC[C@@H]1OC(=O)[C@H]1CCCc2ccccc21 | 0.0 |
| CS(=O)(=O)c1ccccc1/C=C/[C@]12CCCC[C@H]1CC2 | 44.7 |

### C13H18O2S (±0.3 kcal/mol)

| isomer | enthalpy above the lowest of these (kcal/mol) |
| --- | --- |
| CC(C)c1cccc(/C=C/CS(C)(=O)=O)c1 | 0.0 |
| CC(C)c1cccc(/C=C\CS(C)(=O)=O)c1 | 1.0 |